**Reaction enthalpies from bond strengths, calculated (gas phase, 298.15 K, bond dissociation enthalpies in kJ/mol, ±2 kJ/mol)**

OCCC1CCCN1 + Br -> OCCBr + C1CCNC1
Broken: C-C in OCCC1CCCN1 355.7, Br-H in Br 364.7
Formed: C-Br in OCCBr 302.7, C-H in C1CCNC1 378.7
ΔH = 720.4 - 681.4 = 39.0 kJ/mol